**Conformers (computed, isolated molecules, atoms numbered as in the SMILES, hydrogens last, from a machine-learned potential, ±0.004 eV)**

COC(=O)/C=C/C=C/c1ccccc1

conformer	shape	relative energy (eV)
1	C1-O2-C3-O4 0°; O2-C3-C5-C6 -180°; C5-C6-C7-C8 -179°; C7-C8-C9-C10 -178°	0.000
2	C1-O2-C3-O4 1°; O2-C3-C5-C6 1°; C5-C6-C7-C8 -179°; C7-C8-C9-C10 -179°	0.027
3	C1-O2-C3-O4 0°; O2-C3-C5-C6 180°; C5-C6-C7-C8 26°; C7-C8-C9-C10 -170°	0.145

COC(=O)/C=C/C=C\c1ccccc1

conformer	shape	relative energy (eV)
1	C1-O2-C3-O4 0°; O2-C3-C5-C6 179°; C5-C6-C7-C8 -175°; C7-C8-C9-C10 -142°	0.000
2	C1-O2-C3-O4 1°; O2-C3-C5-C6 3°; C5-C6-C7-C8 176°; C7-C8-C9-C10 -40°	0.024
3	C1-O2-C3-O4 0°; O2-C3-C5-C6 178°; C5-C6-C7-C8 -37°; C7-C8-C9-C10 138°	0.177
4	C1-O2-C3-O4 0°; O2-C3-C5-C6 -178°; C5-C6-C7-C8 40°; C7-C8-C9-C10 -141°	0.178
5	C1-O2-C3-O4 0°; O2-C3-C5-C6 2°; C5-C6-C7-C8 38°; C7-C8-C9-C10 44°	0.212

C#C[C@@H](Cc1ccco1)N=O

conformer	shape	relative energy (eV)
1	C2-C3-C4-C5 -176°; C3-C4-C5-C6 -109°; C2-C3-N10-O11 125°	0.000
2	C2-C3-C4-C5 -62°; C3-C4-C5-C6 113°; C2-C3-N10-O11 132°	0.014
3	C2-C3-C4-C5 -174°; C3-C4-C5-C6 107°; C2-C3-N10-O11 118°	0.035
4	C2-C3-C4-C5 -62°; C3-C4-C5-C6 -88°; C2-C3-N10-O11 133°	0.058
5	C2-C3-C4-C5 -65°; C3-C4-C5-C6 -94°; C2-C3-N10-O11 128°	0.058

18
C#C[C@@H](Cc1ccco1)N=O conformer 1, 0.000 eV
C -2.9168 -2.7557 0.5657
C -2.1950 -1.8537 0.2246
C -1.2983 -0.7891 -0.1996
C -0.0820 -0.6645 0.7310
C 0.7971 0.4714 0.3610
C 2.0355 0.5548 -0.1848
C 2.3222 1.9519 -0.3249
C 1.2331 2.6049 0.1427
O 0.2891 1.7204 0.5662
N -0.7540 -1.1690 -1.5616
O -0.9466 -0.3225 -2.3918
H -3.5593 -3.5449 0.8683
H -1.8199 0.1638 -0.2960
H -0.4497 -0.5469 1.7502
H 0.4883 -1.5914 0.6855
H 2.6620 -0.2760 -0.4570
H 3.2143 2.4027 -0.7202
H 0.9798 3.6437 0.2408

18
C#C[C@@H](Cc1ccco1)N=O conformer 2, 0.014 eV
C 1.4089 0.5274 -2.5361
C 0.9705 1.0254 -1.5310
C 0.4742 1.6369 -0.3079
C 0.5731 0.6967 0.9048
C -0.2454 -0.5258 0.7307
C 0.0598 -1.8384 0.5849
C -1.1867 -2.5271 0.4254
C -2.1485 -1.5767 0.4831
O -1.5959 -0.3464 0.6691
N 1.3646 2.8160 0.0194
O 0.7363 3.8056 0.2863
H 1.7866 0.0886 -3.4259
H -0.5453 2.0046 -0.4265
H 0.2460 1.2498 1.7869
H 1.6137 0.4098 1.0462
H 1.0492 -2.2597 0.5853
H -1.3413 -3.5819 0.2870
H -3.2198 -1.6048 0.4182

18
C#C[C@@H](Cc1ccco1)N=O conformer 3, 0.035 eV
C 1.4439 -2.2557 -3.0255
C 0.8560 -1.5025 -2.2918
C 0.1780 -0.5609 -1.4123
C 0.7235 -0.6373 0.0209
C -0.0352 0.1997 0.9826
C -0.9070 -0.0932 1.9806
C -1.3185 1.1601 2.5397
C -0.6663 2.1141 1.8349
O 0.1225 1.5497 0.8809
N 0.4815 0.8262 -1.9536
O -0.5051 1.4110 -2.3073
H 1.9529 -2.9234 -3.6753
H -0.9038 -0.6994 -1.4359
H 1.7746 -0.3464 0.0020
H 0.6720 -1.6747 0.3461
H -1.2138 -1.0790 2.2828
H -2.0035 1.3246 3.3515
H -0.6518 3.1868 1.8796

18
C#C[C@@H](Cc1ccco1)N=O conformer 4, 0.058 eV
C -0.6628 -1.0647 2.7107
C -1.1042 -0.7141 1.6469
C -1.6601 -0.3117 0.3644
C -0.7364 -0.6265 -0.8255
C 0.5576 0.0965 -0.7498
C 0.9619 1.3212 -1.1747
C 2.3253 1.4618 -0.7600
C 2.6399 0.3109 -0.1194
O 1.5756 -0.5346 -0.1027
N -2.9178 -1.1198 0.1253
O -3.8376 -0.4375 -0.2409
H -0.2674 -1.3700 3.6473
H -1.9343 0.7437 0.3632
H -0.5594 -1.7009 -0.8592
H -1.2571 -0.3358 -1.7376
H 0.3648 2.0329 -1.7171
H 2.9782 2.3000 -0.9232
H 3.5339 -0.0513 0.3522

C[Si](C)(C)CSSCc1ccco1

conformer	shape	relative energy (eV)
1	C1-Si2-C5-S6 66°; Si2-C5-S6-S7 -172°; C5-S6-S7-C8 89°; S6-S7-C8-C9 -58°; S7-C8-C9-C10 105°	0.000
2	C1-Si2-C5-S6 -62°; Si2-C5-S6-S7 173°; C5-S6-S7-C8 -86°; S6-S7-C8-C9 64°; S7-C8-C9-C10 80°	0.058
3	C1-Si2-C5-S6 57°; Si2-C5-S6-S7 -82°; C5-S6-S7-C8 -90°; S6-S7-C8-C9 59°; S7-C8-C9-C10 -106°	0.065
4	C1-Si2-C5-S6 -60°; Si2-C5-S6-S7 -178°; C5-S6-S7-C8 -83°; S6-S7-C8-C9 -69°; S7-C8-C9-C10 98°	0.103
5	C1-Si2-C5-S6 -60°; Si2-C5-S6-S7 -173°; C5-S6-S7-C8 -84°; S6-S7-C8-C9 -65°; S7-C8-C9-C10 100°	0.104

CSC/C=C/c1cccc(S(C)(=O)=O)c1

conformer	shape	relative energy (eV)
1	C1-S2-C3-C4 -68°; S2-C3-C4-C5 112°; C4-C5-C6-C7 18°; C9-C10-S11-C12 -90°	0.000
2	C1-S2-C3-C4 67°; S2-C3-C4-C5 -112°; C4-C5-C6-C7 6°; C9-C10-S11-C12 90°	0.001
3	C1-S2-C3-C4 67°; S2-C3-C4-C5 -110°; C4-C5-C6-C7 13°; C9-C10-S11-C12 90°	0.003
4	C1-S2-C3-C4 -67°; S2-C3-C4-C5 113°; C4-C5-C6-C7 -171°; C9-C10-S11-C12 90°	0.004
5	C1-S2-C3-C4 -67°; S2-C3-C4-C5 111°; C4-C5-C6-C7 -14°; C9-C10-S11-C12 92°	0.005

CSC/C=C\c1cccc(S(C)(=O)=O)c1

conformer	shape	relative energy (eV)
1	C1-S2-C3-C4 68°; S2-C3-C4-C5 -110°; C4-C5-C6-C7 133°; C9-C10-S11-C12 91°	0.000
2	C1-S2-C3-C4 -68°; S2-C3-C4-C5 110°; C4-C5-C6-C7 50°; C9-C10-S11-C12 91°	0.008
3	C1-S2-C3-C4 -68°; S2-C3-C4-C5 108°; C4-C5-C6-C7 51°; C9-C10-S11-C12 88°	0.008
4	C1-S2-C3-C4 67°; S2-C3-C4-C5 -112°; C4-C5-C6-C7 134°; C9-C10-S11-C12 -87°	0.012
5	C1-S2-C3-C4 -67°; S2-C3-C4-C5 109°; C4-C5-C6-C7 52°; C9-C10-S11-C12 -88°	0.012